Calculated bonds broken and formed (gas phase, 298.15 K, bond dissociation enthalpies in kJ/mol, from a machine-learned potential, ±2 kJ/mol)

CC(=O)Oc1ccc(S)cc1 + hydrogen bromide, Br -> Sc1ccc(Br)cc1 + acetic acid, CC(=O)O
Broken: C-O in CC(=O)Oc1ccc(S)cc1 418.8, Br-H in hydrogen bromide, Br 364.7
Formed: C-Br in Sc1ccc(Br)cc1 344.7, O-H in acetic acid, CC(=O)O 457.3
ΔH = 783.5 - 802.0 = -18.5 kJ/mol

CC(=O)c1ccc(-c2ccc(F)cc2)cc1 + chloromethane, CCl -> methane, C + CC(=O)c1ccc(-c2ccc(F)cc2Cl)cc1
Broken: H-C in CC(=O)c1ccc(-c2ccc(F)cc2)cc1 471.9, C-Cl in chloromethane, CCl 349.7
Formed: H-C in methane, C 438.0, C-Cl in CC(=O)c1ccc(-c2ccc(F)cc2Cl)cc1 395.4
ΔH = 821.6 - 833.4 = -11.8 kJ/mol

CC(=O)c1ccc(C(=O)O)cc1 + chlorine, ClCl -> hydrogen chloride, Cl + O=C(O)c1ccc(C(=O)CCl)cc1
Broken: H-C in CC(=O)c1ccc(C(=O)O)cc1 404.1, Cl-Cl in chlorine, ClCl 242.0
Formed: H-Cl in hydrogen chloride, Cl 431.1, C-Cl in O=C(O)c1ccc(C(=O)CCl)cc1 314.5
ΔH = 646.1 - 745.6 = -99.5 kJ/mol